Geometry (calculated, gas phase, Å, at the energy minimum)

24
C7H13FO3
H 3.04 1.89 -2.98
H -3.09 -1.22 0.78
H -1.82 0.44 -0.35
C -0.79 -0.03 1.21
C 2.03 1.75 -2.61
C 0.65 0.76 -0.74
H 2.48 1.86 -0.51
H 0.32 -1.83 1.49
H -0.93 0.15 2.28
C 0.41 0.78 0.75
O -0.22 0.45 -1.54
C -1.75 -2.34 1.59
H 1.46 1.12 -3.29
H -0.52 -1.75 -0.06
H 0.28 1.83 1.02
C 2.03 1.16 -1.22
H -1.52 -3.40 1.54
H 1.32 0.45 1.26
H 2.65 0.26 -1.20
C -0.61 -1.53 1.00
H -1.87 -2.08 2.65
F 1.41 2.99 -2.56
O -2.97 -2.17 0.90
O -1.99 0.45 0.60

Structure: O=C(CCF)C[C@@H](O)CCO

40
C11H22N4O2S
O 4.81 -3.79 0.59
S 4.00 -3.31 -0.50
C 2.02 -1.42 -0.92
H 3.75 -1.27 0.44
C -3.80 3.48 0.60
C 0.63 -1.66 -0.34
N -0.81 0.08 -0.22
H 0.29 2.50 -0.46
O 4.63 -2.84 -1.70
H -0.12 -1.94 -1.08
C -0.80 2.46 -0.51
H 2.49 -3.30 1.82
H -3.15 4.95 -0.80
H 2.20 -0.36 -1.08
H -2.98 0.33 1.16
C -2.77 1.24 0.60
H -0.79 1.44 1.39
H -1.21 4.11 0.83
C -1.39 3.84 -0.21
H -3.07 3.32 -1.43
C -1.26 1.33 0.41
H -3.95 4.32 1.29
H -4.78 3.24 0.17
N 0.83 -2.71 0.63
H 2.31 -4.90 -0.07
C -2.88 3.92 -0.54
H 0.06 -2.79 1.28
C 2.99 -1.99 0.13
H -3.91 2.09 2.07
H 2.14 -1.91 -1.88
H 3.52 -5.42 -1.28
H 2.23 -4.28 -1.74
N 0.18 -0.42 0.33
C 2.88 -4.61 -0.94
N -3.24 2.38 1.37
H -0.85 4.56 -0.83
H -1.05 2.19 -1.54
H 2.03 -1.60 2.02
C 2.10 -2.42 1.30
H -3.27 1.15 -0.37

Structure: CS(=O)(=O)[C@@H]1CN[C@@H](/N=N/[C@H]2CCCCNC2)C1

40
C11H22N4O2S
H -0.35 0.68 2.64
C 3.03 0.54 -2.23
H 4.78 -0.11 -1.17
H -4.05 0.63 1.48
C 1.48 -1.32 0.05
H 2.72 -1.49 -2.37
H 2.88 -1.19 1.63
C -3.75 1.82 -1.17
C -3.13 0.24 1.04
N 0.50 -0.77 0.99
H 1.36 -2.40 0.01
H 4.09 0.72 1.08
H -1.30 -1.60 3.12
H -2.78 -1.93 0.82
C 2.88 -0.97 0.57
H -4.61 2.19 -0.62
C 1.12 -0.71 -1.33
S -3.45 0.14 -0.71
H -2.86 2.41 -0.97
C 3.35 0.46 0.32
C -1.41 -1.00 2.22
H 2.52 1.16 0.45
N -1.32 0.41 2.52
O -2.24 -0.29 -1.37
H -3.96 1.80 -2.23
H 2.36 1.41 -2.22
N -0.40 -1.57 1.28
H -2.20 2.12 1.67
O -4.66 -0.60 -0.89
H 3.60 0.61 -3.16
H -1.24 1.16 0.52
C 3.99 0.64 -1.05
H 0.28 -1.28 -1.72
H 3.59 -1.66 0.11
C -1.91 1.11 1.38
H 0.75 0.30 -1.17
N 2.18 -0.63 -2.32
H -3.53 -1.45 2.34
H 4.49 1.61 -1.10
C -2.79 -1.16 1.59

Structure: CS(=O)(=O)[C@@H]1CN[C@H](/N=N/[C@@H]2CCCCNC2)C1

48
C16H26N4OS
H 0.34 -3.23 -0.70
S -2.02 1.62 2.45
C -2.26 -1.04 -1.39
H 4.48 2.06 1.89
N -1.19 -2.80 -2.82
H 0.39 -1.56 -3.36
C -0.64 -1.76 -3.69
H -0.56 -2.17 -4.69
O 0.66 4.12 1.36
C 3.32 4.19 0.79
C -2.44 -0.60 0.06
H 2.76 5.10 0.95
C -0.60 2.51 1.98
C -0.16 -2.26 -0.67
C -0.38 -1.84 0.79
H -1.00 -2.60 1.28
H 4.34 4.34 1.16
H 0.68 -3.40 2.82
C -1.37 -0.06 2.28
H -3.25 -1.24 -1.81
N 0.67 1.99 2.01
H -2.06 -3.12 -3.23
H -2.97 0.35 0.10
N -0.70 3.75 1.59
C 1.38 3.03 1.63
C -1.44 -0.47 -3.69
H 1.60 -0.97 1.18
C -1.13 -0.50 0.84
C 0.93 -1.77 1.50
C 3.46 1.85 1.59
H -0.64 0.33 -1.86
H -0.49 0.25 0.37
H -2.13 -0.69 2.75
C -1.46 -2.35 -1.45
H -0.94 0.28 -4.31
H -2.06 -3.13 -0.98
H -0.46 -0.13 2.87
H -2.24 0.94 -2.24
H -3.08 -1.33 0.58
H 3.48 1.35 0.61
C -1.62 0.04 -2.26
H 3.36 3.98 -0.28
N 2.72 3.10 1.53
C 1.33 -2.60 2.47
H 2.30 -2.51 2.93
H 0.52 -1.54 -1.13
H -2.42 -0.65 -4.13
H 2.99 1.19 2.31

Structure: C=C[C@@H]1C[C@@H]2NCCC[C@@H]2C[C@H]1CSc1noc(N(C)C)n1

45
C18H22ClFN2S
H -3.28 2.32 1.96
H -3.91 1.19 0.76
C -3.11 1.35 1.48
C -3.17 -1.14 1.96
F -2.65 -2.74 -3.33
H -4.10 -1.25 1.40
H 3.60 -1.10 -2.13
H 1.90 -1.53 -0.36
H 4.30 1.79 -1.77
H 2.43 -1.53 -3.36
H -1.70 0.66 -0.02
C 2.35 1.13 -1.14
C -1.66 0.49 3.16
H -1.30 -0.35 3.75
N -1.75 -1.99 -1.34
H -1.69 1.37 3.80
C -3.05 0.26 2.56
H 4.78 2.98 0.35
C 0.34 -2.08 -1.67
H 0.48 0.63 -0.25
C 2.90 2.47 1.25
H 0.98 0.39 -2.61
C 1.42 1.15 -0.10
C -1.72 1.33 0.84
C -0.77 0.76 1.93
H -2.61 -1.84 -0.84
H -0.31 -0.16 1.59
H -2.33 -1.36 1.30
S 0.56 1.87 2.45
C 3.56 1.79 -0.97
C -0.25 -2.53 -2.87
H -3.83 0.40 3.31
C 3.83 2.46 0.22
H -1.40 2.31 0.50
Cl 2.55 -3.57 -1.32
N -0.56 -1.75 -0.75
H 2.54 0.87 -3.25
H -3.17 -1.90 2.75
C -1.59 -2.45 -2.59
H 0.21 -2.87 -3.77
C 2.05 0.38 -2.41
C 1.79 -1.93 -1.36
C 2.54 -1.08 -2.37
C 1.68 1.81 1.09
H 3.12 2.99 2.17

Structure: C[C@@H]1CC[C@@H](Sc2cccc(CC[C@H](Cl)c3cc(F)[nH]n3)c2)C1

22
C7H10F3NO
C 1.54 -1.46 -1.71
F -2.29 2.56 3.75
H 3.23 -0.22 -1.81
H 3.39 -1.86 -2.63
C -0.61 -0.22 -1.74
H 0.92 -1.91 0.60
C 2.78 -1.17 -2.07
H -1.10 -1.14 -2.04
H 1.20 0.39 -0.73
C -0.14 -0.41 1.39
N 0.28 -1.18 0.32
H -0.35 0.34 -2.64
O -0.83 1.49 2.57
H 1.10 -2.42 -1.98
H -0.24 -0.94 2.33
H -1.32 0.37 -1.16
C 0.64 -0.54 -0.94
C -0.44 0.89 1.36
H -0.38 1.55 0.52
F -3.00 1.02 2.43
C -2.08 1.97 2.58
F -2.29 2.87 1.61

Structure: C=C[C@@H](C)N/C=C/OC(F)(F)F